## Calculated acidities (isolated molecules, 298.15 K, machine-learned potential, ±1.9 kJ/mol)

### C#CCC(C)C(N)=O

ion formed          atom  deprotonation enthalpy (kJ/mol)
C#CCC(C)C([NH-])=O  N     1489
[C-]#CCC(C)C(N)=O   C     1531
C#CC[C-](C)C(N)=O   C     1555

### C#CCC(C)C1CC1

ion formed        atom  deprotonation enthalpy (kJ/mol)
[C-]#CCC(C)C1CC1  C     1588